# Computed enthalpies of homolysis of CC(C)(C)CC(O)=CC(F)F (isolated molecules, 298.15 K, ±2 kJ/mol)

bond: radicals formed, enthalpy of homolysis (kJ/mol)
C-C: methyl radical ([CH3]) + C[C](C)CC(O)=CC(F)F, 362.5
C-C: tert-butyl radical (C[C](C)C) + [CH2]C(O)=CC(F)F, 314.5
C-C: [CH2]C(C)(C)C + O[C]=CC(F)F, 429.5
C-O: CC(C)(C)C[C]=CC(F)F + hydroxyl radical ([OH]), 454.6
C-C: [CH]=C(O)CC(C)(C)C + F[CH]F, 450.9
C-F: CC(C)(C)CC(O)=C[CH]F + fluorine atom ([F]), 437.6
C-H: [CH2]C(C)(C)CC(O)=CC(F)F + hydrogen atom ([H]), 429.3
C-H: CC(C)(C)[CH]C(O)=CC(F)F + hydrogen atom ([H]), 383.9
O-H: CC(C)(C)CC([O])=CC(F)F + hydrogen atom ([H]), 359.8
C-H: CC(C)(C)CC(O)=[C]C(F)F + hydrogen atom ([H]), 476.6
C-H: CC(C)(C)CC(O)=C[C](F)F + hydrogen atom ([H]), 386.4